Computed bond dissociation enthalpy by substituent (isolated molecules, 298.15 K, ±2 kJ/mol):

| substituent | molecule | product | bond dissociation enthalpy (kJ/mol) |
| --- | --- | --- | --- |
| formyl | COC(=O)CC(Cl)C=O | [CH2]C(=O)OC + O=C[CH]Cl | 318.0 |
| carboxy | COC(=O)CC(Cl)C(=O)O | [CH2]C(=O)OC + O=C(O)[CH]Cl | 325.2 |
| silyl | COC(=O)CC([SiH3])Cl | [CH2]C(=O)OC + [SiH3][CH]Cl | 332.7 |
| carbamoyl | COC(=O)CC(Cl)C(N)=O | [CH2]C(=O)OC + NC(=O)[CH]Cl | 333.2 |
| tert-butyl | COC(=O)CC(Cl)C(C)(C)C | [CH2]C(=O)OC + CC(C)(C)[CH]Cl | 347.5 |
| cyclobutyl | COC(=O)CC(Cl)C1CCC1 | [CH2]C(=O)OC + Cl[CH]C1CCC1 | 349.8 |
| methyl | COC(=O)CC(C)Cl | [CH2]C(=O)OC + C[CH]Cl | 351.8 |
| H | COC(=O)CCCl | [CH2]C(=O)OC + [CH2]Cl | 353.8 |

| substituent | molecule | product | bond dissociation enthalpy (kJ/mol) |
| --- | --- | --- | --- |
| H | C#CCOC(=O)c1ccccc1 | C#CCOC(=O)c1[c]cccc1 + [H] | 476.6 |
| aminomethyl | C#CCOC(=O)c1cccc(CN)c1 | C#CCOC(=O)c1[c]ccc(CN)c1 + [H] | 477.2 |
| acetyl | C#CCOC(=O)c1cccc(C(C)=O)c1 | C#CCOC(=O)c1[c]ccc(C(C)=O)c1 + [H] | 477.6 |
| methoxycarbonyl | C#CCOC(=O)c1cccc(C(=O)OC)c1 | C#CCOC(=O)c1[c]ccc(C(=O)OC)c1 + [H] | 477.7 |
| isopropyl | C#CCOC(=O)c1cccc(C(C)C)c1 | C#CCOC(=O)c1[c]ccc(C(C)C)c1 + [H] | 477.7 |
| formyl | C#CCOC(=O)c1cccc(C=O)c1 | C#CCOC(=O)c1[c]ccc(C=O)c1 + [H] | 477.7 |
| hydroxymethyl | C#CCOC(=O)c1cccc(CO)c1 | C#CCOC(=O)c1[c]ccc(CO)c1 + [H] | 477.7 |
| ethyl | C#CCOC(=O)c1cccc(CC)c1 | C#CCOC(=O)c1[c]ccc(CC)c1 + [H] | 477.7 |
| methyl | C#CCOC(=O)c1cccc(C)c1 | C#CCOC(=O)c1[c]ccc(C)c1 + [H] | 477.8 |
| tert-butyl | C#CCOC(=O)c1cccc(C(C)(C)C)c1 | C#CCOC(=O)c1[c]ccc(C(C)(C)C)c1 + [H] | 477.8 |
| carbamoyl | C#CCOC(=O)c1cccc(C(N)=O)c1 | C#CCOC(=O)c1[c]ccc(C(N)=O)c1 + [H] | 477.9 |
| carboxy | C#CCOC(=O)c1cccc(C(=O)O)c1 | C#CCOC(=O)c1[c]ccc(C(=O)O)c1 + [H] | 478.0 |
| phenyl | C#CCOC(=O)c1cccc(-c2ccccc2)c1 | C#CCOC(=O)c1[c]ccc(-c2ccccc2)c1 + [H] | 478.1 |
| vinyl | C#CCOC(=O)c1cccc(C=C)c1 | C#CCOC(=O)c1[c]ccc(C=C)c1 + [H] | 478.2 |
| cyclopropyl | C#CCOC(=O)c1cccc(C2CC2)c1 | C#CCOC(=O)c1[c]ccc(C2CC2)c1 + [H] | 478.4 |
| ethynyl | C#CCOC(=O)c1cccc(C#C)c1 | C#CCOC(=O)c1[c]ccc(C#C)c1 + [H] | 478.4 |
| trifluoromethyl | C#CCOC(=O)c1cccc(C(F)(F)F)c1 | C#CCOC(=O)c1[c]ccc(C(F)(F)F)c1 + [H] | 479.1 |
| methylsulfonyl | C#CCOC(=O)c1cccc(S(C)(=O)=O)c1 | C#CCOC(=O)c1[c]ccc(S(C)(=O)=O)c1 + [H] | 479.2 |
| cyano | C#CCOC(=O)c1cccc(C#N)c1 | C#CCOC(=O)c1[c]ccc(C#N)c1 + [H] | 479.4 |
| acetoxy | C#CCOC(=O)c1cccc(OC(C)=O)c1 | C#CCOC(=O)c1[c]ccc(OC(C)=O)c1 + [H] | 479.5 |
| methylthio | C#CCOC(=O)c1cccc(SC)c1 | C#CCOC(=O)c1[c]ccc(SC)c1 + [H] | 479.6 |
| mercapto | C#CCOC(=O)c1cccc(S)c1 | C#CCOC(=O)c1[c]ccc(S)c1 + [H] | 479.7 |
| bromo | C#CCOC(=O)c1cccc(Br)c1 | C#CCOC(=O)c1[c]ccc(Br)c1 + [H] | 479.8 |
| acetamido | C#CCOC(=O)c1cccc(NC(C)=O)c1 | C#CCOC(=O)c1[c]ccc(NC(C)=O)c1 + [H] | 479.9 |
| chloro | C#CCOC(=O)c1cccc(Cl)c1 | C#CCOC(=O)c1[c]ccc(Cl)c1 + [H] | 480.0 |
| nitro | C#CCOC(=O)c1cccc([N+](=O)[O-])c1 | C#CCOC(=O)c1[c]ccc([N+](=O)[O-])c1 + [H] | 480.5 |
| amino | C#CCOC(=O)c1cccc(N)c1 | C#CCOC(=O)c1[c]ccc(N)c1 + [H] | 480.7 |
| methoxy | C#CCOC(=O)c1cccc(OC)c1 | C#CCOC(=O)c1[c]ccc(OC)c1 + [H] | 480.7 |
| fluoro | C#CCOC(=O)c1cccc(F)c1 | C#CCOC(=O)c1[c]ccc(F)c1 + [H] | 480.8 |
| hydroxy | C#CCOC(=O)c1cccc(O)c1 | C#CCOC(=O)c1[c]ccc(O)c1 + [H] | 481.0 |
| dimethylamino | C#CCOC(=O)c1cccc(N(C)C)c1 | C#CCOC(=O)c1[c]ccc(N(C)C)c1 + [H] | 481.1 |

| substituent | molecule | product | bond dissociation enthalpy (kJ/mol) |
| --- | --- | --- | --- |
| 2-hydroxyethyl | COC(=O)CC(CCO)(OC)OC | COC(=O)[CH]C(CCO)(OC)OC + [H] | 402.9 |
| silyl | COC(=O)CC([SiH3])(OC)OC | COC(=O)[CH]C([SiH3])(OC)OC + [H] | 406.0 |
| methyl | COC(=O)CC(C)(OC)OC | COC(=O)[CH]C(C)(OC)OC + [H] | 408.2 |
| carboxy | COC(=O)CC(OC)(OC)C(=O)O | COC(=O)[CH]C(OC)(OC)C(=O)O + [H] | 409.7 |
| H | COC(=O)CC(OC)OC | COC(=O)[CH]C(OC)OC + [H] | 410.2 |
| hydroxy | COC(=O)CC(O)(OC)OC | COC(=O)[CH]C(O)(OC)OC + [H] | 411.3 |
| methoxymethyl | COCC(CC(=O)OC)(OC)OC | COCC([CH]C(=O)OC)(OC)OC + [H] | 412.3 |